**Computed bonds broken and formed (isolated molecules, 298.15 K, bond dissociation enthalpies in kcal/mol, from a machine-learned potential, ±0.6 kcal/mol)**

N#Cc1ccc(-c2cccc([N+](=O)[O-])c2)cc1 + Br → N#Cc1ccc(Br)cc1 + O=[N+]([O-])c1ccccc1: ΔH 10.6 kcal/mol
  broken: C-C in N#Cc1ccc(-c2cccc([N+](=O)[O-])c2)cc1 118.6, Br-H in Br 87.2
  formed: C-Br in N#Cc1ccc(Br)cc1 81.7, C-H in O=[N+]([O-])c1ccccc1 113.5

CCc1cccc(C(=O)CC(C)=O)c1 + F → CF + CCc1cccc(C(=O)CC=O)c1: ΔH 22.3 kcal/mol
  broken: C-C in CCc1cccc(C(=O)CC(C)=O)c1 86.9, F-H in F 136.3
  formed: C-F in CF 110.3, C-H in CCc1cccc(C(=O)CC=O)c1 90.6

C#Cc1ccc(CN)o1 + OO → NCc1ccc(O)o1 + C#CO: ΔH -43.2 kcal/mol
  broken: C-C in C#Cc1ccc(CN)o1 146.7, O-O in OO 50.1
  formed: C-O in NCc1ccc(O)o1 117.6, C-O in C#CO 122.4

CC(=O)C=Cc1ccncc1 + [H][H] → C=Cc1ccncc1 + CC=O: ΔH -0.1 kcal/mol
  broken: C-C in CC(=O)C=Cc1ccncc1 96.0, H-H in [H][H] 104.1
  formed: C-H in C=Cc1ccncc1 111.1, C-H in CC=O 89.1